# Molecules in contact (calculated, gas phase, best geometry found, against the relaxed molecules far apart, ±0.004 eV)

| pair | interaction energy (eV) | closest contact |
| --- | --- | --- |
| C[C@@H](C#N)CO with chloromethane (CCl) | -0.199 | O···H 2.36 Å |

18
C[C@@H](C#N)CO and CCl, interaction energy -0.199 eV
C 0.1106 1.5095 -1.7191
C 0.3252 1.0129 -0.2925
C 0.8991 2.0578 0.5615
N 1.2943 2.8735 1.2806
C -0.9873 0.5413 0.3352
O -0.8105 0.0204 1.6366
H -0.2828 0.6966 -2.3270
H -0.5975 2.3366 -1.7382
H 1.0450 1.8487 -2.1589
H 1.0183 0.1709 -0.2936
H -1.3822 -0.2714 -0.2706
H -1.7092 1.3627 0.3306
H -0.5319 0.7349 2.2157
C 0.3129 -3.0200 0.6390
Cl 0.3975 -2.5330 -1.0771
H -0.0879 -2.1889 1.2080
H -0.3308 -3.8885 0.7056
H 1.3173 -3.2638 0.9642